**Calculated electron affinities of radicals (isolated molecules, 298.15 K, machine-learned potential, ±0.5 kcal/mol)**

| radical | anion | electron affinity (kcal/mol) |
| --- | --- | --- |
| C=CC(=O)C[CH]C(=O)O | C=CC(=O)C[CH-]C(=O)O | 51.3 |
| C=CC(=O)[CH]CC(=O)O | C=CC(=O)[CH-]CC(=O)O | 70.1 |
| C=CC(=O)CCC([O])=O | C=CC(=O)CCC(=O)[O-] | 85.3 |